# Heats of reaction, computed (gas phase, 298.15 K, from a machine-learned potential, ±0.6 kcal/mol)

| reaction | type | reaction enthalpy (kcal/mol) |
| --- | --- | --- |
| C#CCC1CCCC(Br)C1 -> C#CCC1CC=CCC1 + Br (hydrogen bromide) | reverse of the addition of hydrogen bromide to the C=C bond | 18.2 |
| C#CCC1CCC(Br)C(Br)C1 -> C#CCC1CC=CCC1 + BrBr (bromine) | reverse of the addition of bromine to the C=C bond | 31.1 |
| CO (methanol) + Cc1ccc(C(N)=O)cc1 -> NC(=O)c1ccc(CO)cc1 + C (methane) | reverse of the exchange of groups with methane | -4.4 |
| NC(=O)c1ccc(C=O)cc1 + [H][H] (hydrogen) -> NC(=O)c1ccc(CO)cc1 | reverse of the loss of hydrogen from the alcohol | -14.5 |
| C=CCNC(C)=O + CC1CC1 (methylcyclopropane) -> C=CCNC(=O)CC1CC1 + C (methane) | reverse of the exchange of groups with methane | -3.2 |
| C=CCN + O=C(O)CC1CC1 (carboxymethylcyclopropane) -> C=CCNC(=O)CC1CC1 + O (water) | reverse of the hydrolysis of the C(=O)-N bond | -6.3 |
| COC=O (methyl formate) + Cc1ccc2c(C)c[nH]c2c1 -> COC(=O)c1ccc2c(C)c[nH]c2c1 + C (methane) | reverse of the exchange of groups with methane | -11.5 |
| COC(=O)c1cc([N+](=O)[O-])c2c(C)c[nH]c2c1 + O (water) -> COC(=O)c1ccc2c(C)c[nH]c2c1 + O[N+](=O)[O-] (nitric acid) | reverse of the nitration of the aromatic ring with nitric acid | 27.8 |
| NCC1CC1 (aminomethylcyclopropane) + NCNC(=O)O -> NCNC(=O)NCC1CC1 + O (water) | reverse of the hydrolysis of the C(=O)-N bond | -4.0 |
| NCN + O=C(O)NCC1CC1 -> NCNC(=O)NCC1CC1 + O (water) | reverse of the hydrolysis of the C(=O)-N bond | -4.1 |
| CC(Br)OC(O)C=Cc1ccccc1 -> C=COC(O)C=Cc1ccccc1 + Br (hydrogen bromide) | reverse of the addition of hydrogen bromide to the C=C bond | 20.3 |
| C=COC(O)C(Br)C(Br)c1ccccc1 -> C=COC(O)C=Cc1ccccc1 + BrBr (bromine) | reverse of the addition of bromine to the C=C bond | 26.8 |